# Electron affinities of radicals (computed, isolated molecules, 298.15 K, from a machine-learned potential, ±2 kJ/mol)

radical: anion | electron affinity (kJ/mol)
[C]#Cc1ccc(NC(C)=O)o1: [C-]#Cc1ccc(NC(C)=O)o1 | 283
C#Cc1ccc([N]C(C)=O)o1: C#Cc1ccc([N-]C(C)=O)o1 | 252
C#Cc1ccc(NC([CH2])=O)o1: C#Cc1ccc(NC([CH2-])=O)o1 | 207
[CH2]C(=O)OCC(=O)NCCl: [CH2-]C(=O)OCC(=O)NCCl | 252
CC(=O)O[CH]C(=O)NCCl: CC(=O)O[CH-]C(=O)NCCl | 195
CC(=O)OCC(=O)[N]CCl: CC(=O)OCC(=O)[N-]CCl | 350